# Electron affinities of radicals, calculated (gas phase, 298.15 K, from a machine-learned potential, ±2 kJ/mol)

| radical | anion | electron affinity (kJ/mol) |
| --- | --- | --- |
| [CH2]C(=O)c1cccnc1C=C | C=Cc1ncccc1C([CH2-])=O | 224 |
| C=Cc1ncccc1[O] | C=Cc1ncccc1[O-] | 249 |